## Reaction energies (calculated, gas phase, 298.15 K, ±3 kJ/mol)

| reaction | heat of reaction (kJ/mol) | ΔG (kJ/mol) | log10 K |
| --- | --- | --- | --- |
| CC(=O)C(C)CC(=O)O + CO ⇌ COC(=O)CC(C)C(C)=O + O | -21 | -16 | 2.7 |
| CC(=O)C(C)CC(=O)O + ClCl ⇌ CC(=O)C(CCl)CC(=O)O + Cl | -115 | -112 | 19.7 |
| CC(=O)C(C)CC(=O)O + CN ⇌ CN=C(C)C(C)CC(=O)O + O | -4 | 4 | -0.8 |
| CC(=O)C(C)CC(=O)O + C ⇌ CC(C)CC(=O)O + CC=O | 43 | 34 | -6.0 |
| CC(=O)C(C)CC(=O)O + O ⇌ CC(CC(=O)O)C(C)(O)O | -20 | 34 | -5.9 |
| CC(=O)C(C)CC(=O)O + C#N ⇌ CC(CC(=O)O)C(C)(O)C#N | -41 | 11 | -2.0 |
| CC(=O)C(C)CC(=O)O + NO ⇌ CC(=NO)C(C)CC(=O)O + O | -41 | -34 | 6.0 |
| CC(=O)C(C)CC(=O)O + ClCl ⇌ CC(CC(=O)O)C(=O)CCl + Cl | -106 | -103 | 18.0 |
| CC(C)CC(=O)CO + [H][H] ⇌ CC(C)CC(O)CO | -55 | -18 | 3.2 |
| CC(C)CC(=O)CO + CN ⇌ CN=C(CO)CC(C)C + O | -5 | 2 | -0.4 |
| CC(C)CC(=O)CO + C ⇌ CC(=O)CO + CC(C)C | 11 | 3 | -0.4 |
| CC(C)CC(=O)CO + ClCl ⇌ CC(C)C(Cl)C(=O)CO + Cl | -117 | -112 | 19.7 |
| CC(C)CC(=O)CO + CO ⇌ COC(O)(CO)CC(C)C | -21 | 35 | -6.2 |
| CC(C)CC(=O)CO + NO ⇌ CC(C)CC(CO)=NO + O | -38 | -31 | 5.4 |
| CC(C)CC(=O)CO + O ⇌ CC(C)CC(O)(O)CO | -18 | 32 | -5.6 |
| CC(C)CC(=O)CO + ClCl ⇌ CC(C)CC(=O)C(O)Cl + Cl | -133 | -130 | 22.8 |
| COCC1=CC1C(C)C + O ⇌ COCC1C(O)C1C(C)C | -137 | -86 | 15.0 |
| COCC1=CC1C(C)C + ClCl ⇌ COCC1=CC1(Cl)C(C)C + Cl | -150 | -147 | 25.8 |
| COCC1=CC1C(C)C + Br ⇌ COCC1C(Br)C1C(C)C | -166 | -119 | 20.9 |
| COCC1=CC1C(C)C + BrBr ⇌ COCC1(Br)C(Br)C1C(C)C | -208 | -157 | 27.5 |
| COCC1=CC1C(C)C + ClCl ⇌ COCC1=CC1C(C)(C)Cl + Cl | -145 | -142 | 24.8 |
| COCC1=CC1C(C)C + C ⇌ CCC + COCC1=CC1C | 21 | 12 | -2.0 |
| COCC1=CC1C(C)C + Cl ⇌ COCC1C(Cl)C1C(C)C | -158 | -112 | 19.6 |
| COCC1=CC1C(C)C + Cl ⇌ COCC1(Cl)CC1C(C)C | -165 | -117 | 20.5 |
| CC(=O)CC(C)(C)Cl + C ⇌ CC + CC(C)(Cl)CC=O | 42 | 41 | -7.2 |
| CC(=O)CC(C)(C)Cl + CN ⇌ CN=C(C)CC(C)(C)Cl + O | -1 | 6 | -1.1 |
| CC(=O)CC(C)(C)Cl + ClCl ⇌ CC(C)(Cl)CC(=O)CCl + Cl | -103 | -99 | 17.3 |
| CC(=O)CC(C)(C)Cl + ClCl ⇌ CC(=O)CC(C)(Cl)CCl + Cl | -116 | -112 | 19.7 |
| CC(=O)CC(C)(C)Cl + O ⇌ CC(=O)CC(C)(C)O + Cl | 8 | 12 | -2.0 |
| CC(=O)CC(C)(C)Cl + [H][H] ⇌ CC(O)CC(C)(C)Cl | -58 | -18 | 3.2 |
| CC(=O)CC(C)(C)Cl + CO ⇌ COC(C)(O)CC(C)(C)Cl | -31 | 29 | -5.0 |
| CC(=O)CC(C)(C)Cl + C#N ⇌ CC(C)(Cl)CC(C)(O)C#N | -38 | 14 | -2.5 |